Computed bond dissociation enthalpies (gas phase, 298.15 K, from a machine-learned potential, ±0.6 kcal/mol)

**Cc1ccc(C(Cl)CCS(C)(=O)=O)cc1**

| bond | radicals formed | bond dissociation enthalpy (kcal/mol) |
| --- | --- | --- |
| C-H | Cc1c[c]c(C(Cl)CCS(C)(=O)=O)cc1 + [H] | 112.8 |
| C-H | Cc1[c]cc(C(Cl)CCS(C)(=O)=O)cc1 + [H] | 112.5 |
| C-H | [CH2]S(=O)(=O)CCC(Cl)c1ccc(C)cc1 + [H] | 105.2 |
| C-C | [CH3] + CS(=O)(=O)CCC(Cl)c1cc[c]cc1 | 103.6 |
| C-C | Cc1cc[c]cc1 + CS(=O)(=O)CC[CH]Cl | 102.0 |
| C-H | Cc1ccc(C(Cl)C[CH]S(C)(=O)=O)cc1 + [H] | 100.4 |
| C-H | Cc1ccc(C(Cl)[CH]CS(C)(=O)=O)cc1 + [H] | 97.4 |
| C-C | [CH2]C(Cl)c1ccc(C)cc1 + [CH2]S(C)(=O)=O | 93.8 |
| C-H | [CH2]c1ccc(C(Cl)CCS(C)(=O)=O)cc1 + [H] | 89.4 |
| C-H | Cc1ccc([C](Cl)CCS(C)(=O)=O)cc1 + [H] | 86.9 |
| C-C | Cc1ccc([CH]Cl)cc1 + [CH2]CS(C)(=O)=O | 76.9 |
| C-Cl | Cc1ccc([CH]CCS(C)(=O)=O)cc1 + [Cl] | 73.3 |
| C-S | [CH2]CC(Cl)c1ccc(C)cc1 + C[S](=O)=O | 73.0 |
| C-S | Cc1ccc(C(Cl)CC[S](=O)=O)cc1 + [CH3] | 72.2 |

**ClC(CCc1ccco1)C1CC1**

| bond | radicals formed | bond dissociation enthalpy (kcal/mol) |
| --- | --- | --- |
| C-H | ClC(CCc1[c]cco1)C1CC1 + [H] | 120.2 |
| C-H | ClC(CCc1c[c]co1)C1CC1 + [H] | 119.8 |
| C-H | ClC(CCc1cc[c]o1)C1CC1 + [H] | 119.7 |
| C-C | [CH2]CC(Cl)C1CC1 + [c]1ccco1 | 113.6 |
| C-H | ClC(CCc1ccco1)C1[CH]C1 + [H] | 109.3 |
| C-H | ClC(CCc1ccco1)[C]1CC1 + [H] | 107.5 |
| C-H | ClC([CH]Cc1ccco1)C1CC1 + [H] | 99.4 |
| C-C | Cl[CH]CCc1ccco1 + [CH]1CC1 | 98.7 |
| C-H | Cl[C](CCc1ccco1)C1CC1 + [H] | 96.3 |
| C-C | Cl[CH]C1CC1 + [CH2]Cc1ccco1 | 88.6 |
| C-H | ClC(C[CH]c1ccco1)C1CC1 + [H] | 85.9 |
| C-Cl | [Cl] + [CH](CCc1ccco1)C1CC1 | 84.9 |
| C-C | [CH2]C(Cl)C1CC1 + [CH2]c1ccco1 | 76.0 |

**ClCC(Cl)CCCc1ccccc1**

| bond | radicals formed | bond dissociation enthalpy (kcal/mol) |
| --- | --- | --- |
| C-H | ClCC(Cl)CCCc1cc[c]cc1 + [H] | 113.0 |
| C-H | ClCC(Cl)CCCc1c[c]ccc1 + [H] | 112.6 |
| C-H | ClCC(Cl)CCCc1[c]cccc1 + [H] | 112.1 |
| C-C | [CH2]CCC(Cl)CCl + [c]1ccccc1 | 102.8 |
| C-H | ClCC(Cl)C[CH]Cc1ccccc1 + [H] | 99.2 |
| C-H | ClCC(Cl)[CH]CCc1ccccc1 + [H] | 97.8 |
| C-H | Cl[CH]C(Cl)CCCc1ccccc1 + [H] | 97.7 |
| C-H | ClC[C](Cl)CCCc1ccccc1 + [H] | 94.4 |
| C-C | [CH2]C(Cl)CCl + [CH2]Cc1ccccc1 | 90.5 |
| C-H | ClCC(Cl)CC[CH]c1ccccc1 + [H] | 89.7 |
| C-C | Cl[CH]CCl + [CH2]CCc1ccccc1 | 88.7 |
| C-C | [CH2]Cl + Cl[CH]CCCc1ccccc1 | 86.4 |
| C-Cl | [Cl] + [CH2]C(Cl)CCCc1ccccc1 | 84.0 |
| C-Cl | ClC[CH]CCCc1ccccc1 + [Cl] | 83.7 |
| C-C | [CH2]CC(Cl)CCl + [CH2]c1ccccc1 | 77.9 |

**ClCCCC1CO1**

| bond | radicals formed | bond dissociation enthalpy (kcal/mol) |
| --- | --- | --- |
| C-H | ClCCCC1[CH]O1 + [H] | 103.8 |
| C-H | ClCCC[C]1CO1 + [H] | 102.4 |
| C-H | ClC[CH]CC1CO1 + [H] | 98.6 |
| C-H | Cl[CH]CCC1CO1 + [H] | 97.6 |
| C-H | ClCC[CH]C1CO1 + [H] | 97.1 |
| C-C | [CH2]CCCl + [CH]1CO1 | 96.7 |
| C-C | [CH2]Cl + [CH2]CC1CO1 | 89.2 |
| C-C | [CH2]CCl + [CH2]C1CO1 | 87.4 |
| C-Cl | [Cl] + [CH2]CCC1CO1 | 85.3 |

**Clc1ccc(CCC(Cl)C2CC2)cc1**

| bond | radicals formed | bond dissociation enthalpy (kcal/mol) |
| --- | --- | --- |
| C-H | Clc1[c]cc(CCC(Cl)C2CC2)cc1 + [H] | 114.2 |
| C-H | Clc1c[c]c(CCC(Cl)C2CC2)cc1 + [H] | 112.6 |
| C-H | Clc1ccc(CCC(Cl)C2[CH]C2)cc1 + [H] | 109.2 |
| C-H | Clc1ccc(CCC(Cl)[C]2CC2)cc1 + [H] | 106.2 |
| C-C | Clc1cc[c]cc1 + [CH2]CC(Cl)C1CC1 | 105.0 |
| C-H | Clc1ccc(C[CH]C(Cl)C2CC2)cc1 + [H] | 98.8 |
| C-C | Cl[CH]CCc1ccc(Cl)cc1 + [CH]1CC1 | 98.6 |
| C-Cl | [Cl] + ClC(CCc1cc[c]cc1)C1CC1 | 97.2 |
| C-H | Cl[C](CCc1ccc(Cl)cc1)C1CC1 + [H] | 94.4 |
| C-H | Clc1ccc([CH]CC(Cl)C2CC2)cc1 + [H] | 88.9 |
| C-C | [CH2]Cc1ccc(Cl)cc1 + Cl[CH]C1CC1 | 88.2 |
| C-Cl | Clc1ccc(CC[CH]C2CC2)cc1 + [Cl] | 85.1 |
| C-C | [CH2]c1ccc(Cl)cc1 + [CH2]C(Cl)C1CC1 | 78.8 |

**FC(F)(F)C(Cl)CCBr**

| bond | radicals formed | bond dissociation enthalpy (kcal/mol) |
| --- | --- | --- |
| C-F | [F] + F[C](F)C(Cl)CCBr | 125.0 |
| C-H | FC(F)(F)C(Cl)C[CH]Br + [H] | 99.6 |
| C-H | FC(F)(F)[C](Cl)CCBr + [H] | 98.7 |
| C-H | FC(F)(F)C(Cl)[CH]CBr + [H] | 98.6 |
| C-C | F[C](F)F + Cl[CH]CCBr | 94.7 |
| C-C | [CH2]C(Cl)C(F)(F)F + [CH2]Br | 90.6 |
| C-C | FC(F)(F)[CH]Cl + [CH2]CBr | 88.0 |
| C-Cl | FC(F)(F)[CH]CCBr + [Cl] | 83.0 |
| C-Br | [CH2]CC(Cl)C(F)(F)F + [Br] | 71.4 |

**FC(F)(F)C(Cl)CCOc1ccccc1**

| bond | radicals formed | bond dissociation enthalpy (kcal/mol) |
| --- | --- | --- |
| C-F | [F] + F[C](F)C(Cl)CCOc1ccccc1 | 125.7 |
| C-H | FC(F)(F)C(Cl)CCOc1cc[c]cc1 + [H] | 113.8 |
| C-H | FC(F)(F)C(Cl)CCOc1[c]cccc1 + [H] | 112.6 |
| C-H | FC(F)(F)C(Cl)CCOc1c[c]ccc1 + [H] | 112.6 |
| C-O | [O]CCC(Cl)C(F)(F)F + [c]1ccccc1 | 102.3 |
| C-H | FC(F)(F)C(Cl)[CH]COc1ccccc1 + [H] | 100.6 |
| C-H | FC(F)(F)[C](Cl)CCOc1ccccc1 + [H] | 99.1 |
| C-H | FC(F)(F)C(Cl)C[CH]Oc1ccccc1 + [H] | 96.9 |
| C-C | F[C](F)F + Cl[CH]CCOc1ccccc1 | 95.2 |
| C-C | FC(F)(F)[CH]Cl + [CH2]COc1ccccc1 | 91.7 |
| C-C | [CH2]C(Cl)C(F)(F)F + [CH2]Oc1ccccc1 | 89.5 |
| C-Cl | FC(F)(F)[CH]CCOc1ccccc1 + [Cl] | 83.0 |
| C-O | [CH2]CC(Cl)C(F)(F)F + [O]c1ccccc1 | 68.3 |

**FC(F)(F)CCCCl**

| bond | radicals formed | bond dissociation enthalpy (kcal/mol) |
| --- | --- | --- |
| C-F | [F] + F[C](F)CCCCl | 127.7 |
| C-H | FC(F)(F)[CH]CCCl + [H] | 102.5 |
| C-C | F[C](F)F + [CH2]CCCl | 101.5 |
| C-H | FC(F)(F)C[CH]CCl + [H] | 99.3 |
| C-H | FC(F)(F)CC[CH]Cl + [H] | 97.9 |
| C-C | [CH2]C(F)(F)F + [CH2]CCl | 92.6 |
| C-C | [CH2]CC(F)(F)F + [CH2]Cl | 89.2 |
| C-Cl | [CH2]CCC(F)(F)F + [Cl] | 84.8 |